Computed geometry (gas phase, Å, at the energy minimum)

NCC(CN)CC=O, C5H12N2O:

Rotational constants (GHz): 2.104, 1.565, 1.030

20
NCC(CN)CC=O
H 0.2807 2.0616 -0.3086
C -0.4178 -1.2775 -0.7269
C -0.2262 1.2241 -0.7976
H -1.3310 -2.3603 0.7412
H 1.4868 -1.1311 1.0448
C -0.0817 -0.0228 0.0678
N -1.6374 1.4905 -1.0727
H -2.0849 1.8275 -0.2298
O 0.7502 1.5655 2.2849
H -1.7315 2.2256 -1.7600
C 1.3113 -0.1197 0.6645
H 0.3858 -1.4669 -1.4435
H 0.2780 1.0506 -1.7522
N -0.5032 -2.4373 0.1637
H -1.3312 -1.0917 -1.2967
H 2.0827 0.0501 -0.0957
H 2.6031 0.8071 2.2000
H -0.7955 0.0642 0.8935
H -0.6118 -3.2856 -0.3751
C 1.5736 0.8264 1.7986

NC[C@@H](N)CC=O, C4H10N2O:

Rotational constants (GHz): 6.082, 1.411, 1.271

17
NC[C@@H](N)CC=O
H -1.1121 -0.2644 -1.7596
H -0.2281 -1.9384 0.2030
C 0.5499 -1.2939 -0.2087
N 0.7829 -1.6963 -1.5939
H 1.6168 -1.2500 -1.9528
H -0.7293 2.3630 2.4530
H 0.7612 0.4328 1.8680
C 0.0518 0.1410 -0.1637
H 1.4367 -1.3854 0.4288
C -0.5290 2.0273 1.4198
H 0.9324 -2.6930 -1.6587
H -1.4433 1.1820 -1.0687
H 0.8229 0.7831 -0.6140
H -0.9320 -0.0163 1.7450
N -1.2175 0.2158 -0.8742
O -0.6163 2.8095 0.5031
C -0.1470 0.5830 1.2736

NC[C@@H](S)CC=O, C4H9NOS:

Rotational constants (GHz): 2.867, 1.470, 1.058

16
NC[C@@H](S)CC=O
H -0.0833 1.7980 -0.9608
N -1.1484 -1.3427 1.4373
C 1.9037 1.2395 -0.4689
H 0.6465 -1.1269 -0.4935
H 0.7334 0.8327 -2.1591
H 0.1780 0.3372 1.4916
H 2.3642 2.1831 -0.8116
C -0.0912 -0.3245 -0.5211
C 0.5659 0.9251 -1.0807
H -1.9850 -1.6682 -0.7994
O 2.4774 0.5364 0.3272
H -1.4413 0.6250 0.8322
S -1.4274 -0.8053 -1.6586
H -1.6839 -1.1634 2.2748
H -0.3843 -1.9500 1.7042
C -0.6244 -0.0959 0.8864